Computed vibrations of FC(F)[C@H]1C[C@H]2CN[C@@H](OCC3CCCCC3)[C@@H](Cl)[C@@H]2CO1, C16H26ClF2NO2 (gas phase, harmonic)

Frequencies (harmonic, cm-1): 13, 20, 33, 54, 62, 76, 99, 118, 137, 142, 170, 181, 199, 222, 248, 261, 280, 288, 314, 332, 355, 381, 410, 418, 442, 458, 464, 483, 496, 516, 550, 580, 598, 622, 641, 704, 766, 771, 802, 818, 854, 860, 875, 908, 919, 922, 941, 972, 975, 988, 990, 1007, 1033, 1058, 1072, 1089, 1095, 1098, 1114, 1119, 1120, 1127, 1134, 1142, 1148, 1156, 1166, 1176, 1180, 1189, 1194, 1205, 1218, 1236, 1252, 1259, 1266, 1273, 1287, 1301, 1308, 1311, 1312, 1323, 1338, 1343, 1347, 1359, 1364, 1372, 1372, 1382, 1384, 1388, 1390, 1394, 1401, 1410, 1418, 1432, 1436, 1461, 1487, 1490, 1493, 1494, 1502, 1507, 1508, 1508, 1516, 1522, 2963, 2977, 2986, 2990, 2999, 3002, 3013, 3018, 3027, 3030, 3031, 3036, 3036, 3041, 3053, 3063, 3074, 3085, 3088, 3090, 3097, 3100, 3102, 3103, 3136, 3553
Zero-point energy: 1097.0 kJ/mol
Entropy at 298.15 K (vibrations below 60 cm^-1 counted as 60): 629.1 J/(mol K)
Rotational constants (GHz): 0.412, 0.110, 0.105